**Proton affinities, computed (gas phase, 298.15 K, machine-learned potential, ±0.5 kcal/mol)**

CCc1cc(SC)cc(O)n1:

ion formed: atom, proton affinity (kcal/mol)
CCc1cc(SC)cc(O)[nH+]1: N, 227.9
CCc1cc([SH+]C)cc(O)n1: S, 195.0
CCc1cc(SC)cc([OH2+])n1: O, 181.6

O=C1OCC(CO)C1Cl:

OCC1COC(=[OH+])C1Cl: O, 201.1
O=C1[OH+]CC(CO)C1Cl: O, 183.4
O=C1OCC(C[OH2+])C1Cl: O, 182.9

O=C(CC=Cc1cccc(OCn2ccnc2)c1)c1nncs1:

O=C(CC=Cc1cccc(OCn2cc[nH+]c2)c1)c1nncs1: N, 242.2
O=C(CC=Cc1cccc(OCn2ccnc2)c1)c1n[nH+]cs1: N, 220.6